Conformers (calculated, gas phase, atoms numbered as in the SMILES, hydrogens last, from a machine-learned potential, ±0.004 eV):

C[C@@H](c1ccncc1)[C@H]1CCC[C@@H]1NS(=O)(=O)[C@@]1(NO)CCCN1:

| conformer | shape | relative energy (eV) |
| --- | --- | --- |
| 1 | C1-C2-C3-C4 -141°; C1-C2-C9-C10 171°; C12-C13-N14-S15 114°; C13-N14-S15-O16 25°; N14-S15-C18-N19 72°; hydrogen bond O20-H···O16 2.13 Å | 0.000 |
| 2 | C1-C2-C3-C4 67°; C1-C2-C9-C10 47°; C12-C13-N14-S15 120°; C13-N14-S15-O16 27°; N14-S15-C18-N19 26°; hydrogen bond O20-H···N24 1.97 Å; hydrogen bond N24-H···O17 2.15 Å | 0.077 |
| 3 | C1-C2-C3-C4 -149°; C1-C2-C9-C10 -66°; C12-C13-N14-S15 79°; C13-N14-S15-O16 52°; N14-S15-C18-N19 59°; hydrogen bond O20-H···N24 2.03 Å | 0.091 |
| 4 | C1-C2-C3-C4 39°; C1-C2-C9-C10 169°; C12-C13-N14-S15 107°; C13-N14-S15-O16 168°; N14-S15-C18-N19 61°; hydrogen bond O20-H···O17 1.96 Å | 0.105 |
| 5 | C1-C2-C3-C4 -143°; C1-C2-C9-C10 -53°; C12-C13-N14-S15 83°; C13-N14-S15-O16 -14°; N14-S15-C18-N19 56°; hydrogen bond N24-H···O20 2.25 Å | 0.112 |

OB(O)c1nccc(Cl)n1:

| conformer | shape | relative energy (eV) |
| --- | --- | --- |
| 1 | H11-O1-B2-O3 180°; O1-B2-O3-H12 180°; O1-B2-C4-N5 0° | 0.000 |
| 2 | H11-O1-B2-O3 180°; O1-B2-O3-H12 0°; O1-B2-C4-N5 2°; hydrogen bond O1-H···N5 2.24 Å | 0.086 |
| 3 | H11-O1-B2-O3 0°; O1-B2-O3-H12 -180°; O1-B2-C4-N5 0°; hydrogen bond O3-H···N10 2.24 Å | 0.086 |

C#C[C@@H]1CCNCN1:

| conformer | shape | relative energy (eV) |
| --- | --- | --- |
| 1 | C2 on C3 equatorial | 0.000 |
| 2 | C2 on C3 axial | 0.030 |
| 3 | C2 on C3 equatorial | 0.104 |
| 4 | differs in other angles | 0.255 |
| 5 | differs in other angles | 0.274 |

CC[C@@H](CC(=O)c1ncno1)Sc1c(C)cccc1OC:

| conformer | shape | relative energy (eV) |
| --- | --- | --- |
| 1 | C1-C2-C3-C4 61°; C2-C3-C4-C5 -171°; C3-C4-C5-O6 19°; C4-C5-C7-N8 -13°; C2-C3-S12-C13 -72° | 0.000 |
| 2 | C1-C2-C3-C4 -58°; C2-C3-C4-C5 -169°; C3-C4-C5-O6 66°; C4-C5-C7-N8 -10°; C2-C3-S12-C13 75° | 0.006 |
| 3 | C1-C2-C3-C4 -53°; C2-C3-C4-C5 -56°; C3-C4-C5-O6 109°; C4-C5-C7-N8 -6°; C2-C3-S12-C13 73° | 0.025 |
| 4 | C1-C2-C3-C4 69°; C2-C3-C4-C5 -166°; C3-C4-C5-O6 -114°; C4-C5-C7-N8 -172°; C2-C3-S12-C13 80° | 0.055 |

C=C[C@@H]1CCC[C@@H](C(C)(C)C)C1:

| conformer | shape | relative energy (eV) |
| --- | --- | --- |
| 1 | C1-C2-C3-C4 137°; C6-C7-C8-C9 -175°; C2 on C3 axial; C8 on C7 equatorial | 0.000 |
| 2 | C1-C2-C3-C4 -10°; C6-C7-C8-C9 64°; C2 on C3 axial; C8 on C7 equatorial | 0.003 |
| 3 | C1-C2-C3-C4 -119°; C6-C7-C8-C9 63°; C2 on C3 axial; C8 on C7 equatorial | 0.004 |
| 4 | C1-C2-C3-C4 -122°; C6-C7-C8-C9 175° | 0.151 |
| 5 | C1-C2-C3-C4 -117°; C6-C7-C8-C9 -166° | 0.159 |

COc1ccc(C2=CC(=O)C=CC2=O)cc1:

| conformer | shape | relative energy (eV) |
| --- | --- | --- |
| 1 | C1-O2-C3-C4 -179°; C5-C6-C7-C8 -36° | 0.000 |
| 2 | C1-O2-C3-C4 180°; C5-C6-C7-C8 140° | 0.004 |